Calculated bond dissociation enthalpy by substituent (isolated molecules, 298.15 K, ±0.6 kcal/mol):

substituent: molecule; product; bond dissociation enthalpy (kcal/mol)
acetamido: COC(=O)C(O)C(=O)CNC(C)=O; COC(=O)C(O)[C]=O + [CH2]NC(C)=O; 79.6
chloromethyl: COC(=O)C(O)C(=O)CCCl; COC(=O)C(O)[C]=O + [CH2]CCl; 85.5
4-aminophenyl: COC(=O)C(O)C(=O)Cc1ccc(N)cc1; COC(=O)C(O)[C]=O + [CH2]c1ccc(N)cc1; 74.9
4-chlorophenyl: COC(=O)C(O)C(=O)Cc1ccc(Cl)cc1; COC(=O)C(O)[C]=O + [CH2]c1ccc(Cl)cc1; 74.7
H: COC(=O)C(O)C(C)=O; COC(=O)C(O)[C]=O + [CH3]; 86.7